# Weakest bonds of unstable molecules (computed, gas phase, 298.15 K, ±0.02 eV)

| molecule | weakest bond | bond dissociation enthalpy (eV) |
| --- | --- | --- |
| O=C(CCCF)OO | O-O | 2.004 |
| CC(CCC(C)(C)C)OO | O-O | 1.949 |